Bond dissociation enthalpies, computed (gas phase, 298.15 K, ±2 kJ/mol)

CC(C)N=CC=CP(C)C

bond,radicals formed,bond dissociation enthalpy (kJ/mol)
C-C,[CH3] (methyl radical) + C[CH]N=CC=CP(C)C,295.2
C-N,C[CH]C (isopropyl radical) + CP(C)C=CC=[N],323.5
C-C,[CH]=NC(C)C + [CH]=CP(C)C,432.8
C-P,[CH]=CC=NC(C)C + C[P]C,357.9
C-P,C[P]C=CC=NC(C)C + [CH3] (methyl radical),286.8
C-H,[CH2]C(C)N=CC=CP(C)C + [H] (hydrogen atom),429.6
C-H,C[C](C)N=CC=CP(C)C + [H] (hydrogen atom),331.3
C-H,CC(C)N=[C]C=CP(C)C + [H] (hydrogen atom),410.3
C-H,CC(C)N=C[C]=CP(C)C + [H] (hydrogen atom),434.3
C-H,CC(C)N=CC=[C]P(C)C + [H] (hydrogen atom),429.1
C-H,[CH2]P(C)C=CC=NC(C)C + [H] (hydrogen atom),408.5

CCC=CC=N

bond,radicals formed,bond dissociation enthalpy (kJ/mol)
C-C,[CH3] (methyl radical) + [CH2]C=CC=N,300.1
C-C,[CH2]C (ethyl radical) + [CH]=CC=N,425.2
C-C,[CH]=CCC + [CH]=N,437.0
C-H,[CH2]CC=CC=N + [H] (hydrogen atom),425.8
C-H,C[CH]C=CC=N + [H] (hydrogen atom),337.3
C-H,CC[C]=CC=N + [H] (hydrogen atom),453.8
C-H,CCC=[C]C=N + [H] (hydrogen atom),445.7
C-H,CCC=C[C]=N + [H] (hydrogen atom),404.4
N-H,CCC=CC=[N] + [H] (hydrogen atom),380.7

CCN=CC=CC(F)(F)F

bond,radicals formed,bond dissociation enthalpy (kJ/mol)
C-C,[CH3] (methyl radical) + [CH2]N=CC=CC(F)(F)F,304.4
C-N,[CH2]C (ethyl radical) + [N]=CC=CC(F)(F)F,325.6
C-C,[CH]=NCC + [CH]=CC(F)(F)F,441.2
C-C,[CH]=CC=NCC + F[C](F)F,457.5
C-F,CCN=CC=C[C](F)F + [F] (fluorine atom),463.4
C-H,[CH2]CN=CC=CC(F)(F)F + [H] (hydrogen atom),428.3
C-H,C[CH]N=CC=CC(F)(F)F + [H] (hydrogen atom),329.1
C-H,CCN=[C]C=CC(F)(F)F + [H] (hydrogen atom),411.9
C-H,CCN=C[C]=CC(F)(F)F + [H] (hydrogen atom),451.7
C-H,CCN=CC=[C]C(F)(F)F + [H] (hydrogen atom),478.0